Calculated acidities of NC(=O)C(N)C(=O)NCF (isolated molecules, 298.15 K, from a machine-learned potential, ±0.5 kcal/mol)

ion formed: atom, deprotonation enthalpy (kcal/mol)
NC(=O)C(N)C(=O)[N-]CF: N, 341.8
NC(=O)[C-](N)C(=O)NCF: C, 343.7
[NH-]C(=O)C(N)C(=O)NCF: N, 345.0
[NH-]C(C(N)=O)C(=O)NCF: N, 367.5